**Conformers, computed (isolated molecules, atoms numbered as in the SMILES, hydrogens last, from a machine-learned potential, ±0.4 kJ/mol)**

**O=[N+]([O-])c1nc(Oc2noc(C(F)(F)F)n2)ns1**

conformer: shape | ΔE (kJ/mol)
1: O1-N2-C4-N5 1°; N5-C6-O7-C8 165°; C6-O7-C8-N9 123°; O10-C11-C12-F13 74° | 0.0
2: O1-N2-C4-N5 179°; N5-C6-O7-C8 33°; C6-O7-C8-N9 -138°; O10-C11-C12-F13 164° | 0.9
3: O1-N2-C4-N5 0°; N5-C6-O7-C8 -60°; C6-O7-C8-N9 -18°; O10-C11-C12-F13 60° | 3.4
4: O1-N2-C4-N5 -1°; N5-C6-O7-C8 137°; C6-O7-C8-N9 -24°; O10-C11-C12-F13 173° | 5.7

**O=[N+]([O-])c1nc(S(=O)(=O)NB(O)O)oc1B(O)O**

1: O1-N2-C4-N5 -180°; N5-C6-S7-O8 159°; C6-S7-N10-B11 88°; S7-N10-B11-O12 6°; N10-B11-O12-H20 4°; hydrogen bond O12-H···O9 2.01 Å; hydrogen bond O18-H···O1 1.87 Å | 0.0
2: O1-N2-C4-N5 158°; N5-C6-S7-O8 -21°; C6-S7-N10-B11 94°; S7-N10-B11-O12 4°; N10-B11-O12-H20 5°; hydrogen bond O12-H···O9 1.96 Å | 29.5
3: O1-N2-C4-N5 145°; N5-C6-S7-O8 142°; C6-S7-N10-B11 74°; S7-N10-B11-O12 -11°; N10-B11-O12-H20 177° | 49.0
4: O1-N2-C4-N5 -18°; N5-C6-S7-O8 -106°; C6-S7-N10-B11 62°; S7-N10-B11-O12 -171°; N10-B11-O12-H20 178° | 51.9
5: O1-N2-C4-N5 -155°; N5-C6-S7-O8 21°; C6-S7-N10-B11 -63°; S7-N10-B11-O12 -172°; N10-B11-O12-H20 8° | 57.8

**O=[N+]([O-])c1ncc(B(O)O)cc1/N=N\c1ccccc1**

1: O1-N2-C4-N5 -138°; C6-C7-B8-O9 -4°; C7-B8-O9-H22 -1°; C7-B8-O10-H23 179°; C11-C12-N13-N14 63° | 0.0
2: O1-N2-C4-N5 138°; C6-C7-B8-O9 0°; C7-B8-O9-H22 -180°; C7-B8-O10-H23 179°; C11-C12-N13-N14 127° | 9.3
3: O1-N2-C4-N5 -41°; C6-C7-B8-O9 179°; C7-B8-O9-H22 179°; C7-B8-O10-H23 -180°; C11-C12-N13-N14 124° | 9.3